## Bond dissociation enthalpy by substituent (calculated, isolated molecules, 298.15 K, ±0.5 kcal/mol)

substituent,molecule,product,bond dissociation enthalpy (kcal/mol)
amino,NCNS(=O)(=O)CF,NCN[S](=O)=O + [CH2]F,70.4
benzyl,O=S(=O)(CF)NCCc1ccccc1,O=[S](=O)NCCc1ccccc1 + [CH2]F,70.8
methylthio,CSCNS(=O)(=O)CF,CSCN[S](=O)=O + [CH2]F,70.8
formyl,O=CCNS(=O)(=O)CF,O=CCN[S](=O)=O + [CH2]F,71.0
carboxy,O=C(O)CNS(=O)(=O)CF,O=C(O)CN[S](=O)=O + [CH2]F,71.1
bromo,O=S(=O)(CF)NCBr,O=[S](=O)NCBr + [CH2]F,71.1
methoxy,COCNS(=O)(=O)CF,COCN[S](=O)=O + [CH2]F,71.8
hydroxy,O=S(=O)(CF)NCO,O=[S](=O)NCO + [CH2]F,72.4

substituent,molecule,product,bond dissociation enthalpy (kcal/mol)
dimethylamino,CN(C)c1ccc2ccc(Cl)cc2n1,CN(C)c1[c]cc2ccc(Cl)cc2n1 + [H],110.7
cyclopropyl,Clc1ccc2ccc(C3CC3)nc2c1,Clc1ccc2c[c]c(C3CC3)nc2c1 + [H],113.2
bromo,Clc1ccc2ccc(Br)nc2c1,Clc1ccc2c[c]c(Br)nc2c1 + [H],114.7
cyano,N#Cc1ccc2ccc(Cl)cc2n1,N#Cc1[c]cc2ccc(Cl)cc2n1 + [H],115.0
acetyl,CC(=O)c1ccc2ccc(Cl)cc2n1,CC(=O)c1[c]cc2ccc(Cl)cc2n1 + [H],115.4
carbamoyl,NC(=O)c1ccc2ccc(Cl)cc2n1,NC(=O)c1[c]cc2ccc(Cl)cc2n1 + [H],115.9
methylsulfonyl,CS(=O)(=O)c1ccc2ccc(Cl)cc2n1,CS(=O)(=O)c1[c]cc2ccc(Cl)cc2n1 + [H],116.0
carboxy,O=C(O)c1ccc2ccc(Cl)cc2n1,O=C(O)c1[c]cc2ccc(Cl)cc2n1 + [H],116.2